# Reaction thermochemistry (calculated, isolated molecules, 298.15 K, ±0.8 kcal/mol)

reaction: type; ΔH (kcal/mol)
C=CCOc1cccc(SC)c1 + O[N+](=O)[O-] -> C=CCOc1ccc([N+](=O)[O-])c(SC)c1 + O: nitration of the aromatic ring with nitric acid; -25.5
O=C(O)C1OC1F + ClCl -> O=C(O)C1(Cl)OC1F + Cl: chlorination of a saturated carbon; -24.3
N#CCC1C=CCCC1C(F)F + Br -> N#CCC1CC(Br)CCC1C(F)F: addition of hydrogen bromide to the C=C bond; -17.5
SC1CCCC(c2ccccc2)C1 + ClCl -> SC1CCCC(c2ccccc2Cl)C1 + Cl: chlorination of the aromatic ring; -29.1